**Calculated enthalpies of homolysis of C=CCCCCC(C)C (isolated molecules, 298.15 K, machine-learned potential, ±0.5 kcal/mol)**

bond: radicals formed; enthalpy of homolysis (kcal/mol)
C-H: [CH]=CCCCCC(C)C + hydrogen atom, [H]; 111.1
C-H: C=[C]CCCCC(C)C + hydrogen atom, [H]; 107.6
C-H: [CH2]C(C)CCCCC=C + hydrogen atom, [H]; 101.7
C-C: vinyl radical, [CH]=C + [CH2]CCCC(C)C; 100.2
C-H: C=CC[CH]CCC(C)C + hydrogen atom, [H]; 99.2
C-H: C=CCCC[CH]C(C)C + hydrogen atom, [H]; 99.0
C-H: C=CCC[CH]CC(C)C + hydrogen atom, [H]; 98.5
C-H: C=CCCCC[C](C)C + hydrogen atom, [H]; 96.7
C-C: [CH2]CC=C + [CH2]CC(C)C; 89.0
C-C: [CH2]CCC=C + [CH2]C(C)C; 88.7
C-C: C=CCCCC[CH]C + methyl radical, [CH3]; 87.9
C-C: [CH2]CCCC=C + isopropyl radical, C[CH]C; 87.1
C-H: C=C[CH]CCCC(C)C + hydrogen atom, [H]; 85.2
C-C: allyl radical, [CH2]C=C + [CH2]CCC(C)C; 74.5